**Calculated conformers (isolated molecules, atoms numbered as in the SMILES, hydrogens last, from a machine-learned potential, ±0.1 kcal/mol)**

c1cc(CS[C@H]2CC[C@@H]3CCCOC[C@H]3CC2)ccn1

conformer	shape	energy above the lowest (kcal/mol)
1	C2-C3-C4-S5 -64°; C3-C4-S5-C6 -54°; C4-S5-C6-C7 173°	0.00
2	C2-C3-C4-S5 116°; C3-C4-S5-C6 -57°; C4-S5-C6-C7 166°	1.47
3	C2-C3-C4-S5 -65°; C3-C4-S5-C6 -55°; C4-S5-C6-C7 175°	1.68
4	C2-C3-C4-S5 -116°; C3-C4-S5-C6 60°; C4-S5-C6-C7 65°	1.99

c1cc(CS[C@H]2CC[C@@H]3CCCOC[C@@H]3CC2)ccn1

conformer	shape	energy above the lowest (kcal/mol)
1	C2-C3-C4-S5 -114°; C3-C4-S5-C6 55°; C4-S5-C6-C7 67°	0.00
2	C2-C3-C4-S5 119°; C3-C4-S5-C6 -56°; C4-S5-C6-C7 171°	0.31
3	C2-C3-C4-S5 -54°; C3-C4-S5-C6 -55°; C4-S5-C6-C7 173°	0.32
4	C2-C3-C4-S5 -69°; C3-C4-S5-C6 -62°; C4-S5-C6-C7 91°	1.07
5	C2-C3-C4-S5 -122°; C3-C4-S5-C6 61°; C4-S5-C6-C7 -79°	1.21